**Calculated conformers (gas phase, atoms numbered as in the SMILES, hydrogens last, ±0.4 kJ/mol)**

COC[C@@H](O)COP(=O)(OC)OC:

{"conformer": "1", "shape": "C1-O2-C3-C4 -179°; O2-C3-C4-O5 177°; C3-C4-O5-H20 72°; C3-C4-C6-O7 -46°; C4-C6-O7-P8 -78°; hydrogen bond O5-H···O9 1.82 Å", "energy_above_the_lowest_kj_per_mol": 0.0}
{"conformer": "2", "shape": "C1-O2-C3-C4 178°; O2-C3-C4-O5 175°; C3-C4-O5-H20 72°; C3-C4-C6-O7 -48°; C4-C6-O7-P8 -80°; hydrogen bond O5-H···O9 1.85 Å", "energy_above_the_lowest_kj_per_mol": 3.3}
{"conformer": "3", "shape": "C1-O2-C3-C4 -177°; O2-C3-C4-O5 58°; C3-C4-O5-H20 -44°; C3-C4-C6-O7 68°; C4-C6-O7-P8 -144°; hydrogen bond O5-H···O2 2.23 Å", "energy_above_the_lowest_kj_per_mol": 7.9}
{"conformer": "4", "shape": "C1-O2-C3-C4 -85°; O2-C3-C4-O5 175°; C3-C4-O5-H20 71°; C3-C4-C6-O7 -49°; C4-C6-O7-P8 -79°; hydrogen bond O5-H···O9 1.85 Å", "energy_above_the_lowest_kj_per_mol": 10.8}
{"conformer": "5", "shape": "C1-O2-C3-C4 -178°; O2-C3-C4-O5 58°; C3-C4-O5-H20 -45°; C3-C4-C6-O7 61°; C4-C6-O7-P8 131°; hydrogen bond O5-H···O2 2.23 Å", "energy_above_the_lowest_kj_per_mol": 11.4}

CCC(C)(C)[C@@H]1NCCN[C@@H](O)[C@@H]1S(C)(=O)=O:

{"conformer": "1", "shape": "C1-C2-C3-C4 -175°; C2-C3-C6-N7 176°; N10-C11-O12-H37 -39°; C11-C13-S14-C15 42°; hydrogen bond N7-H···O17 2.19 Å", "energy_above_the_lowest_kj_per_mol": 0.0}
{"conformer": "2", "shape": "C1-C2-C3-C4 -64°; C2-C3-C6-N7 176°; N10-C11-O12-H37 -39°; C11-C13-S14-C15 43°; hydrogen bond N7-H···O16 2.18 Å", "energy_above_the_lowest_kj_per_mol": 0.2}
{"conformer": "3", "shape": "C1-C2-C3-C4 57°; C2-C3-C6-N7 175°; N10-C11-O12-H37 -174°; C11-C13-S14-C15 -77°; hydrogen bond O12-H···O16 1.97 Å", "energy_above_the_lowest_kj_per_mol": 8.9}
{"conformer": "4", "shape": "C1-C2-C3-C4 59°; C2-C3-C6-N7 58°; N10-C11-O12-H37 -39°; C11-C13-S14-C15 39°; hydrogen bond N7-H···O16 2.21 Å", "energy_above_the_lowest_kj_per_mol": 9.0}
{"conformer": "5", "shape": "C1-C2-C3-C4 41°; C2-C3-C6-N7 47°; N10-C11-O12-H37 61°; C11-C13-S14-C15 45°; hydrogen bond N7-H···O17 2.23 Å", "energy_above_the_lowest_kj_per_mol": 10.4}

CCC(C)(C)[C@@H]1NCCN[C@@H](O)[C@H]1S(C)(=O)=O:

{"conformer": "1", "shape": "C1-C2-C3-C4 -54°; C2-C3-C6-N7 -54°; N10-C11-O12-H37 -37°; C11-C13-S14-C15 -68°; hydrogen bond N10-H···O17 2.06 Å", "energy_above_the_lowest_kj_per_mol": 0.0}
{"conformer": "2", "shape": "C1-C2-C3-C4 -65°; C2-C3-C6-N7 -171°; N10-C11-O12-H37 -37°; C11-C13-S14-C15 -71°; hydrogen bond N10-H···O17 2.04 Å", "energy_above_the_lowest_kj_per_mol": 1.1}
{"conformer": "3", "shape": "C1-C2-C3-C4 57°; C2-C3-C6-N7 74°; N10-C11-O12-H37 76°; C11-C13-S14-C15 76°; hydrogen bond O12-H···O16 1.87 Å", "energy_above_the_lowest_kj_per_mol": 9.0}
{"conformer": "4", "shape": "C1-C2-C3-C4 -57°; C2-C3-C6-N7 71°; N10-C11-O12-H37 65°; C11-C13-S14-C15 -154°; hydrogen bond O12-H···O17 1.93 Å", "energy_above_the_lowest_kj_per_mol": 10.7}

CCC(C)(C)[C@@H]1NCCN[C@H](O)[C@@H]1S(C)(=O)=O:

{"conformer": "1", "shape": "C1-C2-C3-C4 -71°; C2-C3-C6-N7 -80°; N10-C11-O12-H37 -88°; C11-C13-S14-C15 -73°; hydrogen bond O12-H···O17 1.77 Å", "energy_above_the_lowest_kj_per_mol": 0.0}
{"conformer": "2", "shape": "C1-C2-C3-C4 50°; C2-C3-C6-N7 -64°; N10-C11-O12-H37 -82°; C11-C13-S14-C15 41°; hydrogen bond O12-H···N7 2.15 Å", "energy_above_the_lowest_kj_per_mol": 0.1}
{"conformer": "3", "shape": "C1-C2-C3-C4 -49°; C2-C3-C6-N7 58°; N10-C11-O12-H37 -81°; C11-C13-S14-C15 40°; hydrogen bond O12-H···N7 2.14 Å", "energy_above_the_lowest_kj_per_mol": 0.7}
{"conformer": "4", "shape": "C1-C2-C3-C4 -170°; C2-C3-C6-N7 -73°; N10-C11-O12-H37 166°; C11-C13-S14-C15 -82°; hydrogen bond O12-H···O17 1.92 Å", "energy_above_the_lowest_kj_per_mol": 8.1}
{"conformer": "5", "shape": "C1-C2-C3-C4 50°; C2-C3-C6-N7 59°; N10-C11-O12-H37 -73°; C11-C13-S14-C15 -84°; hydrogen bond O12-H···O17 1.83 Å", "energy_above_the_lowest_kj_per_mol": 11.5}

CCC(C)(C)[C@@H]1NCCN[C@H](O)[C@H]1S(C)(=O)=O:

{"conformer": "1", "shape": "C1-C2-C3-C4 176°; C2-C3-C6-N7 -40°; N10-C11-O12-H37 37°; C11-C13-S14-C15 -56°", "energy_above_the_lowest_kj_per_mol": 0.0}
{"conformer": "2", "shape": "C1-C2-C3-C4 -167°; C2-C3-C6-N7 -168°; N10-C11-O12-H37 165°; C11-C13-S14-C15 77°", "energy_above_the_lowest_kj_per_mol": 1.3}
{"conformer": "3", "shape": "C1-C2-C3-C4 -62°; C2-C3-C6-N7 -174°; N10-C11-O12-H37 75°; C11-C13-S14-C15 77°; hydrogen bond N7-H···O12 2.30 Å", "energy_above_the_lowest_kj_per_mol": 2.6}
{"conformer": "4", "shape": "C1-C2-C3-C4 -49°; C2-C3-C6-N7 -157°; N10-C11-O12-H37 -179°; C11-C13-S14-C15 71°; hydrogen bond O12-H···O17 1.92 Å", "energy_above_the_lowest_kj_per_mol": 7.3}
{"conformer": "5", "shape": "C1-C2-C3-C4 -60°; C2-C3-C6-N7 66°; N10-C11-O12-H37 64°; C11-C13-S14-C15 -37°", "energy_above_the_lowest_kj_per_mol": 10.9}

CSC[C@@H](N=O)c1ccc(F)cc1:

{"conformer": "1", "shape": "C1-S2-C3-C4 88°; S2-C3-C4-N5 176°; C3-C4-N5-O6 -106°; C3-C4-C7-C8 109°", "energy_above_the_lowest_kj_per_mol": 0.0}
{"conformer": "2", "shape": "C1-S2-C3-C4 69°; S2-C3-C4-N5 63°; C3-C4-N5-O6 -125°; C3-C4-C7-C8 119°", "energy_above_the_lowest_kj_per_mol": 1.8}
{"conformer": "3", "shape": "C1-S2-C3-C4 -67°; S2-C3-C4-N5 -178°; C3-C4-N5-O6 -109°; C3-C4-C7-C8 120°", "energy_above_the_lowest_kj_per_mol": 2.5}
{"conformer": "4", "shape": "C1-S2-C3-C4 -88°; S2-C3-C4-N5 67°; C3-C4-N5-O6 -124°; C3-C4-C7-C8 -60°", "energy_above_the_lowest_kj_per_mol": 2.6}
{"conformer": "5", "shape": "C1-S2-C3-C4 -173°; S2-C3-C4-N5 174°; C3-C4-N5-O6 10°; C3-C4-C7-C8 116°", "energy_above_the_lowest_kj_per_mol": 4.8}